## Enthalpies of isomers of C7H13NO4 (computed, isolated molecules, 298.15 K, ±2 kJ/mol)

isomer: enthalpy above the lowest of these (kJ/mol)
CC(C)CNC(=O)OCC(=O)O: 0
CC(=O)O[C@H](CN)CCC(=O)O: 20
COC(=O)C[C@H](O)CNC(C)=O: 39
COCCNC(=O)CC(=O)OC: 109
COC(=O)CC(=O)C[C@H](O)CN: 110